# Enthalpies of isomers, computed (gas phase, 298.15 K)

## C14H19F3N4O2S (±1.4 kJ/mol)

isomer	enthalpy above the lowest of these (kJ/mol)
C=CN(C)/C=C(\c1cnc(C(C)(C)CC(F)(F)F)cn1)S(N)(=O)=O	0.0
C=CN(C)/C=C(/c1cnc(C(C)(C)CC(F)(F)F)cn1)S(N)(=O)=O	17.9

## C8H15F2NO (±2 kJ/mol)

isomer	enthalpy above the lowest of these (kJ/mol)
CC(C)CN(C)C(=O)CC(F)F	0.0
CC(C)(C)CN(C=O)CC(F)F	0.2
CC(C)(C)COC(=N)CC(F)F	27.9
CC(C)(C)CC(=N)OCC(F)F	36.9
OCCC1CCN(C(F)F)CC1	37.4
CO[C@]1(C(F)F)CC[C@H](C)NC1	73.7

## C12H16N4O2S2 (±1.3 kJ/mol)

isomer	enthalpy above the lowest of these (kJ/mol)
N[C@]12C[C@H](C(=O)O)[C@H]1CC[C@H](/N=C/c1cnsn1)CS2	0.0
N[C@]12C[C@H](C(=O)O)[C@@H]1CC[C@@H](/N=C/c1cnsn1)CS2	21.4
N[C@]12C[C@H](C(=O)O)[C@@H]1CC[C@H](/N=C\c1cnsn1)CS2	29.1
N[C@]12C[C@H](C(=O)O)[C@@H]1CC[C@@H](/N=C\c1cnsn1)CS2	36.3

## C4H6F3NO (±0.8 kJ/mol)

isomer	enthalpy above the lowest of these (kJ/mol)
N[C@H](O)/C=C/C(F)(F)F	0.0
N[C@H](O)/C=C\C(F)(F)F	11.1

## C16H16N2 (±3 kJ/mol)

isomer	enthalpy above the lowest of these (kJ/mol)
CC(C)c1nc2ccc(-c3ccccc3)cc2[nH]1	0.0
CCc1ccc2nc(Cc3ccccc3)[nH]c2c1	11.4
NCc1cccc2cc(Cc3ccccc3)[nH]c12	39.2
NCc1c[nH]c2cc(Cc3ccccc3)ccc12	63.4
Cc1c[nH]cc1[C@H](C)c1cncc2ccccc12	69.2
N#Cc1ccc(C[C@H](N)Cc2ccccc2)cc1	77.4
Cc1ccc(C[C@](N)(C#N)c2ccccc2)cc1	80.4
C(=N\c1ccccc1)/c1cc2c(cn1)CCCC2	82.9
c1ccc(CCCc2n[nH]c3ccccc23)cc1	84.1
CN(C)c1c[nH]c2cc(-c3ccccc3)ccc12	98.7
CN(C)[C@H](c1ccccc1)c1ccc(C#N)cc1	136.4
C#Cc1cc(Cc2ccccc2)nc(C(C)C)n1	217.6

## C8H15NOS (±2 kJ/mol)

isomer	enthalpy above the lowest of these (kJ/mol)
CC(=O)N[C@H]1CCCC[C@H]1S	0.0
CS[C@H]1CCCC[C@@H]1C(N)=O	2.2
CC(=O)N[C@H]1CCC[C@@H](S)C1	2.4
CS[C@H]1CCC[C@H]1NC(C)=O	29.9
CS[C@H]1CC[C@H](N)[C@@H](C=O)C1	89.2
NC[C@H]1C[C@@H](C=O)CC[C@@H]1S	91.8
C=C[C@H](N)C[C@@H](C=C)[S@](C)=O	271.8
C=C[C@H](OC/C=C/S)N(C)C	291.0